# Enthalpies of isomers of C11H20N2O2 (computed, isolated molecules, 298.15 K, ±0.011 eV)

isomer: ΔH relative to the lowest isomer listed (eV)
CCC(=O)N[C@@H]1CC[C@@H](C(C)=O)[C@@H](N)C1: 0.075
CCC(=O)N[C@@H]1CC[C@H](C(C)=O)[C@H](N)C1: 0.060
CCC(=O)N[C@@H]1CC[C@H](C(C)=O)[C@@H](N)C1: 0.023
CCC(=O)N[C@@H]1CC[C@@H](C(C)=O)[C@H](N)C1: 0.000